**Proton affinities of CC(C)CC(N)O, computed (isolated molecules, 298.15 K, ±0.4 kcal/mol)**

{"ion_formed": "CC(C)CC([NH3+])O", "atom": "N", "proton_affinity_kcal_per_mol": 217.4}